**Calculated geometry and vibrations (gas phase, Å, at the energy minimum)**

**C=CCCCC(Cl)Cl, C6H10Cl2**

Frequencies (harmonic, cm-1): 41, 57, 96, 160, 198, 255, 286, 350, 397, 432, 479, 643, 662, 783, 804, 873, 931, 939, 951, 1010, 1023, 1070, 1123, 1138, 1189, 1238, 1262, 1283, 1319, 1334, 1353, 1392, 1395, 1461, 1478, 1492, 1501, 1694, 3034, 3044, 3055, 3076, 3097, 3109, 3135, 3142, 3153, 3235
Zero-point energy: 93.2 kcal/mol
Entropy at 298.15 K (vibrations below 60 cm^-1 counted as 60): 407.7 J/(mol K)
Rotational constants (GHz): 1.832, 0.848, 0.696

18
C6H10Cl2
C -1.2143 -0.1482 1.2688
H 0.6147 0.0402 2.3363
H -1.5109 -1.1597 1.5300
Cl 2.2614 1.3084 -1.6202
H 0.9713 -1.8189 0.7983
H 1.2833 -1.4594 -1.6254
C 0.6461 0.5658 -1.6857
H -3.2002 0.4646 0.9089
C 0.2530 0.1441 1.3108
Cl 0.1035 0.4536 -3.3732
H 2.1227 -0.5345 0.4908
H 0.4275 1.1838 1.0260
H -0.0282 1.2587 -1.1966
C -2.1538 0.7315 0.9247
H -1.8976 1.7502 0.6610
C 1.0679 -0.7987 0.4213
H -0.3836 -1.1783 -1.1335
C 0.6371 -0.8033 -1.0424

**OB(O)[C@H]1CCC[C@H](/C=N\c2ccc3ncccc3c2)C1, C16H19BN2O2**

Frequencies (harmonic, cm-1): 10, 21, 33, 42, 71, 106, 112, 138, 176, 201, 259, 270, 292, 312, 362, 381, 403, 415, 428, 448, 455, 457, 479, 483, 512, 532, 539, 586, 598, 621, 629, 671, 693, 725, 765, 779, 791, 804, 830, 858, 869, 876, 888, 897, 920, 938, 941, 961, 967, 977, 984, 986, 995, 1022, 1048, 1056, 1071, 1100, 1117, 1126, 1131, 1155, 1157, 1166, 1212, 1220, 1226, 1258, 1275, 1276, 1291, 1296, 1333, 1335, 1351, 1363, 1378, 1382, 1386, 1391, 1400, 1404, 1419, 1423, 1460, 1486, 1490, 1497, 1497, 1508, 1534, 1610, 1636, 1666, 1700, 2990, 3008, 3010, 3017, 3025, 3044, 3065, 3077, 3086, 3088, 3089, 3163, 3174, 3177, 3190, 3205, 3209, 3859, 3866
Zero-point energy: 208.3 kcal/mol
Entropy at 298.15 K (vibrations below 60 cm^-1 counted as 60): 568.7 J/(mol K)
Rotational constants (GHz): 0.505, 0.223, 0.192

40
C16H19BN2O2
C -1.6858 -1.6529 1.3860
C 3.7101 -0.8986 0.5562
O 0.0025 1.9210 -0.4854
H -2.5688 -2.2569 1.5975
O -0.3768 1.6631 -2.8517
H 0.5066 2.0124 -2.9767
C -2.8689 0.2264 -2.3433
N 3.6354 1.7063 1.6141
C -2.2670 -1.8495 -1.0432
C 1.4216 -1.2733 1.4452
C -2.2116 -1.1496 -2.3976
H -1.7594 -2.8154 -1.0932
H -2.6952 -1.7673 -3.1558
B -0.7843 1.5798 -1.5480
C 2.5664 -0.4623 1.2637
C 0.3697 0.5100 2.6916
C 0.3295 -0.7885 2.1228
C 4.7645 -0.0400 0.3971
H -0.4903 0.8539 3.2493
H -2.8482 2.0194 -1.1667
H 1.4031 -2.2749 1.0343
H -3.9385 0.0985 -2.1483
H 5.4984 1.9518 0.8197
C -1.6391 -0.9801 0.0447
H 5.6567 -0.3369 -0.1351
C -2.3501 0.3792 0.1131
H -3.3106 -2.0505 -0.7776
C -2.2585 1.0961 -1.2388
H 3.7365 -1.9013 0.1495
H -2.7736 0.7220 -3.3094
H -3.3996 0.2157 0.3808
H 1.4967 2.3147 2.9250
C 2.5837 0.8561 1.7858
H -1.8996 0.9877 0.8976
N -0.8277 -1.5702 2.3255
H 0.8948 2.2118 -0.6808
H -1.1668 -1.0370 -2.7018
H -0.5919 -0.7944 -0.2085
C 1.4618 1.3143 2.5183
C 4.6745 1.2595 0.9442

**OB(O)[C@H]1CCC[C@@H](/C=N/c2ccc3ncccc3c2)C1, C16H19BN2O2**

Frequencies (harmonic, cm-1): 18, 21, 27, 42, 82, 104, 109, 156, 162, 178, 214, 250, 294, 300, 315, 365, 380, 408, 423, 432, 444, 472, 486, 502, 524, 536, 546, 552, 590, 601, 625, 656, 675, 756, 781, 788, 789, 804, 834, 858, 873, 879, 886, 919, 936, 946, 964, 969, 979, 990, 996, 997, 1021, 1033, 1048, 1063, 1094, 1120, 1124, 1131, 1135, 1152, 1156, 1178, 1213, 1232, 1246, 1260, 1271, 1277, 1299, 1305, 1326, 1342, 1354, 1372, 1376, 1380, 1386, 1389, 1401, 1406, 1408, 1428, 1462, 1486, 1489, 1494, 1497, 1506, 1537, 1613, 1636, 1665, 1708, 2973, 2994, 2996, 3002, 3010, 3023, 3043, 3051, 3076, 3080, 3088, 3164, 3174, 3178, 3195, 3207, 3211, 3852, 3884
Zero-point energy: 208.2 kcal/mol
Entropy at 298.15 K (vibrations below 60 cm^-1 counted as 60): 576.8 J/(mol K)
Rotational constants (GHz): 0.712, 0.107, 0.096

40
C16H19BN2O2
C -3.7075 2.8069 1.5621
C -1.7637 1.3199 1.4802
H 2.2199 -3.2287 -2.2694
H 0.5306 0.0124 -3.2346
C 1.2922 -0.1670 -1.2221
O 4.4859 -4.0229 -0.4375
H -1.7040 3.4975 -1.1057
H 1.9834 -1.7512 -4.2275
H -1.1750 0.5260 1.9222
H -4.9932 1.2074 4.7771
N -0.1435 1.5715 -0.3280
C 0.0437 0.3385 -0.5808
C 2.8932 -2.3694 -2.3663
H -2.8780 0.3498 3.7717
H -3.8249 4.2439 -0.0274
H 3.8041 -2.7296 -2.8543
C -3.2407 3.4303 0.3778
C -2.9517 1.7469 2.1216
H 2.1994 -0.7925 0.6401
H 0.2356 -1.5514 -2.4871
H 4.3893 -4.1664 -1.3790
C -5.2721 2.6889 3.2266
O 3.9857 -2.5685 1.3159
C -4.5922 1.6288 3.8669
C -1.3385 1.9343 0.3264
H 1.9704 0.6818 -1.3391
C 3.2119 -1.8151 -0.9748
B 3.9198 -2.8516 -0.0147
H -0.7243 -0.4097 -0.3423
H -6.1924 3.0694 3.6531
C 0.9786 -0.7545 -2.6010
H 4.4531 -3.2518 1.8014
C -2.0795 3.0166 -0.2137
C -3.4314 1.1594 3.3140
H 1.2294 -2.0268 -0.1444
C 2.2320 -1.3221 -3.2558
H 3.9231 -0.9865 -1.1044
H 2.9410 -0.5092 -3.4369
N -4.8616 3.2673 2.1204
C 1.9519 -1.2228 -0.3305

**OB(O)[C@H]1CCC[C@@H](/C=N\c2ccc3ncccc3c2)C1, C16H19BN2O2**

Frequencies (harmonic, cm-1): 8, 14, 21, 31, 76, 94, 111, 143, 165, 173, 248, 264, 294, 303, 346, 376, 395, 399, 417, 426, 455, 467, 482, 516, 531, 537, 546, 579, 595, 618, 634, 660, 692, 726, 780, 788, 791, 804, 833, 858, 873, 877, 888, 912, 926, 947, 959, 962, 974, 979, 987, 996, 1020, 1033, 1047, 1063, 1094, 1110, 1120, 1130, 1131, 1152, 1156, 1166, 1209, 1225, 1247, 1258, 1275, 1276, 1300, 1311, 1329, 1342, 1352, 1371, 1375, 1386, 1387, 1391, 1403, 1404, 1423, 1430, 1460, 1485, 1489, 1494, 1498, 1506, 1534, 1611, 1637, 1666, 1711, 2974, 2997, 3004, 3011, 3022, 3044, 3048, 3071, 3078, 3081, 3088, 3164, 3174, 3177, 3191, 3206, 3209, 3853, 3885
Zero-point energy: 208.4 kcal/mol
Entropy at 298.15 K (vibrations below 60 cm^-1 counted as 60): 574.3 J/(mol K)
Rotational constants (GHz): 0.556, 0.139, 0.138

40
C16H19BN2O2
C -1.0291 2.0109 0.8477
H 0.9354 0.6110 -3.1607
C 2.5252 -1.1005 -0.7695
C -2.4015 1.6870 0.6943
C 0.7310 -1.4428 -2.5206
H 2.3755 0.7591 0.3221
H 3.5827 -1.2418 -0.5412
H -0.6850 0.1877 -2.6396
H 0.5857 0.9805 4.4635
C -0.3812 1.7127 2.0214
H -2.8935 1.9534 -0.2308
C 0.3782 2.0756 -0.9938
H 0.0744 0.0957 -0.2820
H 0.8593 2.6737 -1.7694
H 1.9583 -1.6527 -0.0146
C 0.3713 0.0440 -2.4107
C -0.4540 0.7279 4.3006
H 0.6600 1.9811 2.1479
H -3.1361 -0.7216 5.7485
H -4.1234 0.7797 1.5878
O -0.8772 -1.6722 -4.4613
H 2.4406 -2.7335 -2.1623
C 2.1656 0.3777 -0.6789
N -0.3832 2.7092 -0.1940
O 1.0990 -2.8982 -4.6495
H -1.0364 -2.1014 -5.3048
H -0.7558 -0.1839 6.2132
H 2.7881 0.9491 -1.3760
C 0.6912 0.6094 -1.0237
C -1.1893 0.0890 5.2619
C -2.4343 0.7152 2.9095
C -3.0815 1.0457 1.6936
H 0.1168 -1.9750 -1.7798
C -2.5436 -0.2151 4.9963
C -1.0703 1.0630 3.0730
H 1.9322 -3.0977 -4.2225
N -3.1579 0.0789 3.8727
B 0.3230 -2.0329 -3.9287
C 2.1989 -1.6664 -2.1476
H 2.8408 -1.1815 -2.8920